# Computed enthalpies of homolysis of C#CC(C=C)OCC=C (gas phase, 298.15 K, machine-learned potential, ±2 kJ/mol)

bond  radicals formed           enthalpy of homolysis (kJ/mol)
C-O   C#C[CH]C=C + C=CC[O]      263
C-O   C#CC([O])C=C + [CH2]C=C   303
C-H   C#C[C](C=C)OCC=C + [H]    309
C-H   C#CC(C=C)O[CH]C=C + [H]   340
C-C   C#C[CH]OCC=C + [CH]=C     360
C-C   C#CC(C=C)O[CH2] + [CH]=C  410
C-C   [C]#C + C=C[CH]OCC=C      433
C-H   C#CC(C=C)OC[C]=C + [H]    458
C-H   C#CC([C]=C)OCC=C + [H]    463
C-H   [CH]=CCOC(C#C)C=C + [H]   465
C-H   [CH]=CC(C#C)OCC=C + [H]   468
C-H   [C]#CC(C=C)OCC=C + [H]    557